Isomers (computed, gas phase, 298.15 K, machine-learned potential, ±0.014 eV)

C12H24N6O3Si

isomer,ΔH relative to the lowest isomer listed (eV)
C[Si](C)(C)NN[C@@H]1CCNC[C@H]1NOC(=O)Oc1c[nH]cn1,0.003
C[Si](C)(C)NN[C@@H]1CCNC[C@@H]1NOC(=O)Oc1c[nH]cn1,0.000

C5H4N2O2S

isomer,ΔH relative to the lowest isomer listed (eV)
O=CCC(=O)c1ncsn1,1.058
O=C(O)Sc1ccncn1,0.000

C5H8FN

isomer,ΔH relative to the lowest isomer listed (eV)
CN(C)C#CCF,2.465
C=C(C)N1C[C@@H]1F,1.694
C=C/C(CF)=N\C,1.338
CC#CC[C@@H](N)F,1.273
NC/C=C/C=C\F,1.235
C/N=C/C=C/CF,1.193
C=CN[C@@H](F)C=C,1.167
C=CCC(=N)CF,1.053
FCN1C=CCC1,0.754
CC(C)(C#N)CF,0.144
C[C@@H](CF)CC#N,0.132
C[C@@H](F)CCC#N,0.000

C12H23N5O4

isomer,ΔH relative to the lowest isomer listed (eV)
CCO[C@@H]1CC[C@@H](NC(=O)N2CCN[C@H]2[N+](=O)[O-])CNC1,0.193
CCO[C@@H]1CC[C@@H](NC(=O)N2CCN[C@@H]2[N+](=O)[O-])CNC1,0.134
CCO[C@@H]1CC[C@H](NC(=O)N2CCN[C@@H]2[N+](=O)[O-])CNC1,0.080
CCO[C@@H]1CC[C@H](NC(=O)N2CCN[C@H]2[N+](=O)[O-])CNC1,0.000

C12H18ClFN4O5S

isomer,ΔH relative to the lowest isomer listed (eV)
CS(=O)(=O)[C@@H]1CC[C@@](N)(C#N)C[C@@](O)(NC(=O)CCl)[C@@]1(F)C(N)=O,0.104
CS(=O)(=O)[C@@H]1CC[C@@](N)(C#N)C[C@](O)(NC(=O)CCl)[C@]1(F)C(N)=O,0.099
CS(=O)(=O)[C@@H]1CC[C@](N)(C#N)C[C@@](O)(NC(=O)CCl)[C@@]1(F)C(N)=O,0.082
CS(=O)(=O)[C@@H]1CC[C@@](N)(C#N)C[C@](O)(NC(=O)CCl)[C@@]1(F)C(N)=O,0.000

C16H18N4OS

isomer,ΔH relative to the lowest isomer listed (eV)
C#C[C@@H]1C[C@@H]2[C@H](/C=C/c3nnon3)CC[C@]2(CN)S[C@@H]1C#C,0.130
C#C[C@@H]1C[C@@H]2[C@@H](/C=C\c3nnon3)CC[C@@]2(CN)S[C@@H]1C#C,0.063
C#C[C@@H]1C[C@H]2[C@@H](/C=C\c3nnon3)CC[C@@]2(CN)S[C@@H]1C#C,0.047
C#C[C@@H]1C[C@@H]2[C@@H](/C=C\c3nnon3)CC[C@]2(CN)S[C@@H]1C#C,0.000